Calculated enthalpies of isomers of C8H8F3O4P (gas phase, 298.15 K, ±0.7 kcal/mol)

{"isomer": "O=P(O)(O)Oc1cccc(CC(F)(F)F)c1", "relative_enthalpy_kcal_per_mol": 0.0}
{"isomer": "O=P(O)(O)OCc1ccc(C(F)(F)F)cc1", "relative_enthalpy_kcal_per_mol": 4.6}